Computed conformers (gas phase, atoms numbered as in the SMILES, hydrogens last, ±0.4 kJ/mol)

**CCC(=O)N(c1nnn[nH]1)[C@H](OC(=O)OC)[C@]12CCCC[C@@H]1CC2**

conformer: shape, ΔE (kJ/mol)
1: C1-C2-C3-O4 1°; C2-C3-N5-C6 -169°; C3-N5-C6-N7 168°; C3-N5-C11-O12 -127°; N5-C11-O12-C13 71°; C11 on C17 axial; C24 on C17 equatorial; C23 on C22 equatorial; hydrogen bond N10-H···O4 1.94 Å, 0.0
2: C1-C2-C3-O4 -76°; C2-C3-N5-C6 -2°; C3-N5-C6-N7 92°; C3-N5-C11-O12 -119°; N5-C11-O12-C13 67°; C11 on C17 axial; C24 on C17 equatorial; C23 on C22 equatorial, 1.8
3: C1-C2-C3-O4 1°; C2-C3-N5-C6 -172°; C3-N5-C6-N7 170°; C3-N5-C11-O12 -129°; N5-C11-O12-C13 74°; C11 on C17 axial; C24 on C17 equatorial; C23 on C22 equatorial; hydrogen bond N10-H···O4 1.95 Å, 9.1
4: C1-C2-C3-O4 20°; C2-C3-N5-C6 -180°; C3-N5-C6-N7 -179°; C3-N5-C11-O12 41°; N5-C11-O12-C13 75°; hydrogen bond N10-H···O4 1.95 Å, 16.5
5: C1-C2-C3-O4 69°; C2-C3-N5-C6 177°; C3-N5-C6-N7 180°; C3-N5-C11-O12 40°; N5-C11-O12-C13 79°; C11 on C17 axial; C24 on C17 equatorial; C23 on C22 equatorial; hydrogen bond N10-H···O4 1.96 Å, 17.6

**CCC(=O)N(c1nnn[nH]1)[C@H](OC(=O)OC)[C@@]12CCCC[C@H]1CC2**

1: C1-C2-C3-O4 -2°; C2-C3-N5-C6 -169°; C3-N5-C6-N7 164°; C3-N5-C11-O12 -126°; N5-C11-O12-C13 73°; C11 on C17 axial; C24 on C17 equatorial; C23 on C22 equatorial; hydrogen bond N10-H···O4 1.96 Å, 0.0
2: C1-C2-C3-O4 3°; C2-C3-N5-C6 -174°; C3-N5-C6-N7 176°; C3-N5-C11-O12 -120°; N5-C11-O12-C13 76°; C11 on C17 axial; C24 on C17 equatorial; C23 on C22 equatorial; hydrogen bond N10-H···O4 1.97 Å, 5.5
3: C1-C2-C3-O4 1°; C2-C3-N5-C6 179°; C3-N5-C6-N7 -177°; C3-N5-C11-O12 -113°; N5-C11-O12-C13 88°; hydrogen bond N10-H···O4 1.98 Å, 6.9
4: C1-C2-C3-O4 111°; C2-C3-N5-C6 -13°; C3-N5-C6-N7 -50°; C3-N5-C11-O12 -127°; N5-C11-O12-C13 91°, 11.6

**CCC(=O)N(c1nnn[nH]1)[C@H](OC(=O)OC)[C@@]12CCCC[C@@H]1CC2**

1: C1-C2-C3-O4 -106°; C2-C3-N5-C6 5°; C3-N5-C6-N7 55°; C3-N5-C11-O12 55°; N5-C11-O12-C13 76°; hydrogen bond N10-H···O14 1.93 Å, 0.0
2: C1-C2-C3-O4 0°; C2-C3-N5-C6 179°; C3-N5-C6-N7 179°; C3-N5-C11-O12 -123°; N5-C11-O12-C13 76°; hydrogen bond N10-H···O4 1.97 Å, 4.2
3: C1-C2-C3-O4 13°; C2-C3-N5-C6 -12°; C3-N5-C6-N7 -43°; C3-N5-C11-O12 -127°; N5-C11-O12-C13 102°, 9.0
4: C1-C2-C3-O4 -93°; C2-C3-N5-C6 179°; C3-N5-C6-N7 -178°; C3-N5-C11-O12 -117°; N5-C11-O12-C13 130°; C11 on C17 axial; C24 on C17 axial; C23 on C22 axial; hydrogen bond N10-H···O4 1.99 Å, 10.7
5: C1-C2-C3-O4 111°; C2-C3-N5-C6 -15°; C3-N5-C6-N7 -42°; C3-N5-C11-O12 -126°; N5-C11-O12-C13 104°, 11.4

**CC(C)c1cccnc1CF**

1: C1-C2-C4-C5 -50°; N8-C9-C10-F11 -121°, 0.0
2: C1-C2-C4-C5 106°; N8-C9-C10-F11 92°, 12.4
3: C1-C2-C4-C5 -62°; N8-C9-C10-F11 0°, 15.7

**O=C([SiH3])C(=O)Oc1ccccc1**

1: O1-C2-C4-O5 179°; C2-C4-O6-C7 -179°; C4-O6-C7-C8 -61°, 0.0
2: O1-C2-C4-O5 180°; C2-C4-O6-C7 179°; C4-O6-C7-C8 -128°, 0.0
3: O1-C2-C4-O5 178°; C2-C4-O6-C7 -180°; C4-O6-C7-C8 91°, 0.5
4: O1-C2-C4-O5 -142°; C2-C4-O6-C7 29°; C4-O6-C7-C8 56°, 15.4

**CC(=O)CC[C@](N)(O)OC(C)=O**

1: C1-C2-C4-C5 -158°; C2-C4-C5-C6 81°; C4-C5-C6-N7 -50°; C5-C6-N7-H20 -52°; C5-C6-O8-H22 -179°; hydrogen bond N7-H···O12 2.30 Å; hydrogen bond O8-H···O12 2.07 Å, 0.0
2: C1-C2-C4-C5 166°; C2-C4-C5-C6 86°; C4-C5-C6-N7 69°; C5-C6-N7-H20 -167°; C5-C6-O8-H22 -26°; hydrogen bond N7-H···O12 2.16 Å; hydrogen bond O8-H···O3 1.90 Å, 0.3
3: C1-C2-C4-C5 -164°; C2-C4-C5-C6 83°; C4-C5-C6-N7 -51°; C5-C6-N7-H20 -50°; C5-C6-O8-H22 -61°; hydrogen bond O8-H···O12 1.97 Å, 2.4
4: C1-C2-C4-C5 -175°; C2-C4-C5-C6 -64°; C4-C5-C6-N7 -156°; C5-C6-N7-H20 70°; C5-C6-O8-H22 -39°; hydrogen bond N7-H···O12 2.22 Å; hydrogen bond O8-H···O3 1.79 Å, 2.7
5: C1-C2-C4-C5 -77°; C2-C4-C5-C6 -54°; C4-C5-C6-N7 -44°; C5-C6-N7-H20 65°; C5-C6-O8-H22 -173°; hydrogen bond O8-H···O12 2.02 Å, 3.5